Relaxed molecules, computed positions (Å). Atoms in the order of the SMILES, hydrogens last

atom  x (Å)   y (Å)   z (Å)
C1    -0.195  0.856   -2.722
C2    -0.097  1.718   -1.708
C3    -0.890  2.989   -1.646
C4    0.844   1.473   -0.555
C5    0.111   1.455   0.766
O6    0.296   2.289   1.628
C7    -0.923  0.355   1.014
O8    -1.565  0.592   2.235
C9    -0.245  -0.998  0.989
C10   -0.341  -1.824  -0.126
C11   0.318   -3.048  -0.163
C12   1.072   -3.439  0.934
Cl13  1.893   -4.962  0.902
C14   1.173   -2.632  2.062
C15   0.512   -1.413  2.082
H16   0.394   -0.051  -2.747
H17   -0.857  1.048   -3.556
H18   -0.223  3.852   -1.588
H19   -1.528  3.099   -2.518
H20   -1.517  3.020   -0.753
H21   1.585   2.270   -0.493
H22   1.357   0.520   -0.690
H23   -1.646  0.395   0.191
H24   -1.153  1.391   2.595
H25   -0.939  -1.513  -0.973
H26   0.241   -3.696  -1.024
H27   1.758   -2.963  2.907
H28   0.569   -0.783  2.959

Bonds of each atom but hydrogen, with their lengths:
C1: C2 1.334, H16 1.082, H17 1.082
C2: C1 1.334, C3 1.499, C4 1.508
C3: C2 1.499, H18 1.092, H19 1.086, H20 1.092
C4: C2 1.508, C5 1.511, H21 1.090, H22 1.091
C5: C4 1.511, O6 1.214, C7 1.530
O6: C5 1.214
C7: C5 1.530, O8 1.400, C9 1.514, H23 1.096
O8: C7 1.400, H24 0.968
C9: C7 1.514, C10 1.391, C15 1.393
C10: C9 1.391, C11 1.391, H25 1.082
C11: C10 1.391, C12 1.387, H26 1.080
C12: C11 1.387, Cl13 1.730, C14 1.391
Cl13: C12 1.730
C14: C12 1.391, C15 1.387, H27 1.080
C15: C9 1.393, C14 1.387, H28 1.081

Double bonds: C1=C2, C5=O6
Aromatic bonds: C9:C10, C9:C15, C10:C11, C11:C12, C12:C14, C14:C15

SMILES: C=C(C)CC(=O)[C@H](O)c1ccc(Cl)cc1

atom  x (Å)   y (Å)   z (Å)
C1    0.068   -2.499  2.084
C2    0.514   -1.903  0.977
C3    0.234   -2.394  -0.409
C4    1.346   -0.660  1.078
O5    0.747   0.422   0.345
C6    -0.375  0.912   0.894
C7    -1.282  1.590   0.186
S8    -1.218  1.759   -1.556
C9    0.270   2.657   -1.861
O10   -2.327  2.591   -1.920
O11   -1.070  0.464   -2.153
H12   0.287   -2.100  3.066
H13   -0.521  -3.405  2.034
H14   -0.388  -3.286  -0.389
H15   -0.267  -1.625  -1.000
H16   1.167   -2.633  -0.922
H17   1.485   -0.360  2.119
H18   2.319   -0.796  0.610
H19   -0.495  0.758   1.961
H20   -2.139  2.042   0.658
H21   0.196   3.634   -1.395
H22   0.343   2.750   -2.943
H23   1.104   2.084   -1.467

Bonds of each atom but hydrogen, with their lengths:
C1: C2 1.334, H12 1.082, H13 1.082
C2: C1 1.334, C3 1.497, C4 1.499
C3: C2 1.497, H14 1.088, H15 1.092, H16 1.091
C4: C2 1.499, O5 1.438, H17 1.092, H18 1.088
O5: C4 1.438, C6 1.342
C6: O5 1.342, C7 1.336, H19 1.085
C7: C6 1.336, S8 1.751, H20 1.078
S8: C7 1.751, C9 1.765, O10 1.433, O11 1.434
C9: S8 1.765, H21 1.085, H22 1.088, H23 1.086
O10: S8 1.433
O11: S8 1.434

Double bonds: C1=C2, C6=C7, S8=O10, S8=O11

SMILES: C=C(C)CO/C=C\S(C)(=O)=O